**Computed conformers (gas phase, atoms numbered as in the SMILES, hydrogens last, machine-learned potential, ±0.004 eV)**

CC(C)CN(C)c1nn[nH]n1

conformer	shape	ΔE (eV)
1	C1-C2-C4-N5 -58°; C2-C4-N5-C6 -60°; C4-N5-C7-N8 21°	0.000
2	C1-C2-C4-N5 61°; C2-C4-N5-C6 -119°; C4-N5-C7-N8 -17°	0.026
3	C1-C2-C4-N5 61°; C2-C4-N5-C6 -121°; C4-N5-C7-N8 166°	0.029
4	C1-C2-C4-N5 61°; C2-C4-N5-C6 -102°; C4-N5-C7-N8 -20°	0.052
5	C1-C2-C4-N5 -63°; C2-C4-N5-C6 -104°; C4-N5-C7-N8 162°	0.058

C[Si](C)(C)/C(=C\N(Cc1cncnc1F)c1occc1N)CO

conformer	shape	ΔE (eV)
1	C1-Si2-C5-C6 26°; C5-C6-N7-C8 -164°; C6-N7-C8-C9 -82°; N7-C8-C9-C10 1°; C6-N7-C16-O17 -148°	0.000
2	C1-Si2-C5-C6 -43°; C5-C6-N7-C8 -178°; C6-N7-C8-C9 -164°; N7-C8-C9-C10 -96°; C6-N7-C16-O17 -57°	0.052
3	C1-Si2-C5-C6 -97°; C5-C6-N7-C8 -165°; C6-N7-C8-C9 66°; N7-C8-C9-C10 -110°; C6-N7-C16-O17 -149°	0.068
4	C1-Si2-C5-C6 149°; C5-C6-N7-C8 -171°; C6-N7-C8-C9 -81°; N7-C8-C9-C10 -82°; C6-N7-C16-O17 -148°	0.098
5	C1-Si2-C5-C6 -89°; C5-C6-N7-C8 -171°; C6-N7-C8-C9 150°; N7-C8-C9-C10 -33°; C6-N7-C16-O17 -137°	0.189